## Bond dissociation enthalpy by substituent (computed, gas phase, 298.15 K, machine-learned potential, ±0.5 kcal/mol)

substituent,molecule,product,bond dissociation enthalpy (kcal/mol)
fluoromethyl,N#CC(N)(CF)CF,N#CC(N)([CH]F)CF + [H],101.3
phenoxy,N#CC(N)(CF)Oc1ccccc1,N#CC(N)([CH]F)Oc1ccccc1 + [H],102.8
methoxymethyl,COCC(N)(C#N)CF,COCC(N)(C#N)[CH]F + [H],101.2
ethynyl,C#CC(N)(C#N)CF,C#CC(N)(C#N)[CH]F + [H],103.2
chloro,N#CC(N)(Cl)CF,N#CC(N)(Cl)[CH]F + [H],100.8
H,N#CC(N)CF,N#CC(N)[CH]F + [H],102.0

substituent,molecule,product,bond dissociation enthalpy (kcal/mol)
H,CC(=O)OP(=O)(O)O,CC(=O)OP([O])(=O)O + [H],116.1
methoxymethyl,COCCC(=O)OP(=O)(O)O,COCCC(=O)OP([O])(=O)O + [H],115.8
methoxy,COCC(=O)OP(=O)(O)O,COCC(=O)OP([O])(=O)O + [H],116.3
phenoxy,O=C(COc1ccccc1)OP(=O)(O)O,[O]P(=O)(O)OC(=O)COc1ccccc1 + [H],117.6
dimethylphosphino,CP(C)CC(=O)OP(=O)(O)O,CP(C)CC(=O)OP([O])(=O)O + [H],116.6
2-thienyl,O=C(Cc1cccs1)OP(=O)(O)O,[O]P(=O)(O)OC(=O)Cc1cccs1 + [H],116.3
fluoromethyl,O=C(CCF)OP(=O)(O)O,[O]P(=O)(O)OC(=O)CCF + [H],116.7
cyclobutyl,O=C(CC1CCC1)OP(=O)(O)O,[O]P(=O)(O)OC(=O)CC1CCC1 + [H],116.1
silyl,O=C(C[SiH3])OP(=O)(O)O,[O]P(=O)(O)OC(=O)C[SiH3] + [H],116.1
difluoromethyl,O=C(CC(F)F)OP(=O)(O)O,[O]P(=O)(O)OC(=O)CC(F)F + [H],117.3
methoxycarbonyl,COC(=O)CC(=O)OP(=O)(O)O,COC(=O)CC(=O)OP([O])(=O)O + [H],118.3
propynyl,CC#CCC(=O)OP(=O)(O)O,CC#CCC(=O)OP([O])(=O)O + [H],116.3
trimethylsilyl,C[Si](C)(C)CC(=O)OP(=O)(O)O,C[Si](C)(C)CC(=O)OP([O])(=O)O + [H],116.1
4-methylphenyl,Cc1ccc(CC(=O)OP(=O)(O)O)cc1,Cc1ccc(CC(=O)OP([O])(=O)O)cc1 + [H],116.3
4-cyanophenyl,N#Cc1ccc(CC(=O)OP(=O)(O)O)cc1,N#Cc1ccc(CC(=O)OP([O])(=O)O)cc1 + [H],116.8
methyl,CCC(=O)OP(=O)(O)O,CCC(=O)OP([O])(=O)O + [H],116.0
amino,NCC(=O)OP(=O)(O)O,NCC(=O)OP([O])(=O)O + [H],113.7
methylthio,CSCC(=O)OP(=O)(O)O,CSCC(=O)OP([O])(=O)O + [H],116.9
acetyl,CC(=O)CC(=O)OP(=O)(O)O,CC(=O)CC(=O)OP([O])(=O)O + [H],116.2
carboxy,O=C(O)CC(=O)OP(=O)(O)O,[O]P(=O)(O)OC(=O)CC(=O)O + [H],117.9
2-hydroxyethyl,O=C(CCCO)OP(=O)(O)O,[O]P(=O)(O)OC(=O)CCCO + [H],117.3
bromo,O=C(CBr)OP(=O)(O)O,[O]P(=O)(O)OC(=O)CBr + [H],117.0
propargyl,C#CCCC(=O)OP(=O)(O)O,C#CCCC(=O)OP([O])(=O)O + [H],116.5
cyano,N#CCC(=O)OP(=O)(O)O,N#CCC(=O)OP([O])(=O)O + [H],117.4
tert-butyl,CC(C)(C)CC(=O)OP(=O)(O)O,CC(C)(C)CC(=O)OP([O])(=O)O + [H],115.8
hydroxymethyl,O=C(CCO)OP(=O)(O)O,[O]P(=O)(O)OC(=O)CCO + [H],116.7
methylsulfonyl,CS(=O)(=O)CC(=O)OP(=O)(O)O,CS(=O)(=O)CC(=O)OP([O])(=O)O + [H],118.6
acetamido,CC(=O)NCC(=O)OP(=O)(O)O,CC(=O)NCC(=O)OP([O])(=O)O + [H],118.0
benzyl,O=C(CCc1ccccc1)OP(=O)(O)O,[O]P(=O)(O)OC(=O)CCc1ccccc1 + [H],117.1
4-chlorophenyl,O=C(Cc1ccc(Cl)cc1)OP(=O)(O)O,[O]P(=O)(O)OC(=O)Cc1ccc(Cl)cc1 + [H],116.6
mercapto,O=C(CS)OP(=O)(O)O,[O]P(=O)(O)OC(=O)CS + [H],116.4
cyclopropyl,O=C(CC1CC1)OP(=O)(O)O,[O]P(=O)(O)OC(=O)CC1CC1 + [H],116.2
4-fluorophenyl,O=C(Cc1ccc(F)cc1)OP(=O)(O)O,[O]P(=O)(O)OC(=O)Cc1ccc(F)cc1 + [H],116.5
ethynyl,C#CCC(=O)OP(=O)(O)O,C#CCC(=O)OP([O])(=O)O + [H],116.5
isopropyl,CC(C)CC(=O)OP(=O)(O)O,CC(C)CC(=O)OP([O])(=O)O + [H],116.2
carboxymethyl,O=C(O)CCC(=O)OP(=O)(O)O,[O]P(=O)(O)OC(=O)CCC(=O)O + [H],118.2
2-oxopropyl,CC(=O)CCC(=O)OP(=O)(O)O,CC(=O)CCC(=O)OP([O])(=O)O + [H],116.8
hydroxy,O=C(CO)OP(=O)(O)O,[O]P(=O)(O)OC(=O)CO + [H],117.2
fluoro,O=C(CF)OP(=O)(O)O,[O]P(=O)(O)OC(=O)CF + [H],116.8
nitro,O=C(C[N+](=O)[O-])OP(=O)(O)O,[O]P(=O)(O)OC(=O)C[N+](=O)[O-] + [H],117.7

substituent,molecule,product,bond dissociation enthalpy (kcal/mol)
ethynyl,C#Cc1cccc(NC(=O)CC2CC2)c1,C#Cc1cccc([NH])c1 + O=[C]CC1CC1,84.9
bromo,O=C(CC1CC1)Nc1cccc(Br)c1,O=[C]CC1CC1 + [NH]c1cccc(Br)c1,84.9
methyl,Cc1cccc(NC(=O)CC2CC2)c1,Cc1cccc([NH])c1 + O=[C]CC1CC1,84.1
methoxy,COc1cccc(NC(=O)CC2CC2)c1,COc1cccc([NH])c1 + O=[C]CC1CC1,84.4
chloro,O=C(CC1CC1)Nc1cccc(Cl)c1,O=[C]CC1CC1 + [NH]c1cccc(Cl)c1,84.8
formyl,O=Cc1cccc(NC(=O)CC2CC2)c1,[NH]c1cccc(C=O)c1 + O=[C]CC1CC1,85.5
cyclopropyl,O=C(CC1CC1)Nc1cccc(C2CC2)c1,O=[C]CC1CC1 + [NH]c1cccc(C2CC2)c1,83.4
H,O=C(CC1CC1)Nc1ccccc1,O=[C]CC1CC1 + [NH]c1ccccc1,84.2
fluoro,O=C(CC1CC1)Nc1cccc(F)c1,O=[C]CC1CC1 + [NH]c1cccc(F)c1,84.9
aminomethyl,NCc1cccc(NC(=O)CC2CC2)c1,[NH]c1cccc(CN)c1 + O=[C]CC1CC1,83.9
ethyl,CCc1cccc(NC(=O)CC2CC2)c1,CCc1cccc([NH])c1 + O=[C]CC1CC1,84.3
acetamido,CC(=O)Nc1cccc(NC(=O)CC2CC2)c1,CC(=O)Nc1cccc([NH])c1 + O=[C]CC1CC1,85.2
isopropyl,CC(C)c1cccc(NC(=O)CC2CC2)c1,CC(C)c1cccc([NH])c1 + O=[C]CC1CC1,84.0
tert-butyl,CC(C)(C)c1cccc(NC(=O)CC2CC2)c1,CC(C)(C)c1cccc([NH])c1 + O=[C]CC1CC1,84.3
hydroxymethyl,O=C(CC1CC1)Nc1cccc(CO)c1,O=[C]CC1CC1 + [NH]c1cccc(CO)c1,84.4
hydroxy,O=C(CC1CC1)Nc1cccc(O)c1,O=[C]CC1CC1 + [NH]c1cccc(O)c1,84.9
acetyl,CC(=O)c1cccc(NC(=O)CC2CC2)c1,CC(=O)c1cccc([NH])c1 + O=[C]CC1CC1,85.3
methylsulfonyl,CS(=O)(=O)c1cccc(NC(=O)CC2CC2)c1,CS(=O)(=O)c1cccc([NH])c1 + O=[C]CC1CC1,86.0
carboxy,O=C(CC1CC1)Nc1cccc(C(=O)O)c1,O=[C]CC1CC1 + [NH]c1cccc(C(=O)O)c1,84.6
cyano,N#Cc1cccc(NC(=O)CC2CC2)c1,N#Cc1cccc([NH])c1 + O=[C]CC1CC1,85.9
mercapto,O=C(CC1CC1)Nc1cccc(S)c1,O=[C]CC1CC1 + [NH]c1cccc(S)c1,84.9
trifluoromethyl,O=C(CC1CC1)Nc1cccc(C(F)(F)F)c1,O=[C]CC1CC1 + [NH]c1cccc(C(F)(F)F)c1,85.5
carbamoyl,NC(=O)c1cccc(NC(=O)CC2CC2)c1,[NH]c1cccc(C(N)=O)c1 + O=[C]CC1CC1,85.3
methylthio,CSc1cccc(NC(=O)CC2CC2)c1,CSc1cccc([NH])c1 + O=[C]CC1CC1,84.7
dimethylamino,CN(C)c1cccc(NC(=O)CC2CC2)c1,CN(C)c1cccc([NH])c1 + O=[C]CC1CC1,84.9
methoxycarbonyl,COC(=O)c1cccc(NC(=O)CC2CC2)c1,COC(=O)c1cccc([NH])c1 + O=[C]CC1CC1,85.4
nitro,O=C(CC1CC1)Nc1cccc([N+](=O)[O-])c1,O=[C]CC1CC1 + [NH]c1cccc([N+](=O)[O-])c1,86.1
amino,Nc1cccc(NC(=O)CC2CC2)c1,[NH]c1cccc(N)c1 + O=[C]CC1CC1,84.7
vinyl,C=Cc1cccc(NC(=O)CC2CC2)c1,C=Cc1cccc([NH])c1 + O=[C]CC1CC1,84.5
acetoxy,CC(=O)Oc1cccc(NC(=O)CC2CC2)c1,CC(=O)Oc1cccc([NH])c1 + O=[C]CC1CC1,84.6